## Conformers, calculated (gas phase, atoms numbered as in the SMILES, hydrogens last, machine-learned potential, ±0.1 kcal/mol)

### O=C(O)C(=S)Cc1ccco1

conformer,shape,relative energy (kcal/mol)
1,O1-C2-O3-H12 178°; O1-C2-C4-S5 -175°; C2-C4-C6-C7 80°; C4-C6-C7-C8 -93°,0.00
2,O1-C2-O3-H12 0°; O1-C2-C4-S5 -133°; C2-C4-C6-C7 77°; C4-C6-C7-C8 110°,2.58
3,O1-C2-O3-H12 0°; O1-C2-C4-S5 -47°; C2-C4-C6-C7 -57°; C4-C6-C7-C8 111°,3.12

### CO[C@H]1CNCCCC[C@H]1CCO

conformer,shape,relative energy (kcal/mol)
1,C1-O2-C3-C4 66°; C9-C10-C11-C12 56°; C10-C11-C12-O13 60°; C11-C12-O13-H34 -59°; hydrogen bond O13-H···O2 1.89 Å,0.00
2,C1-O2-C3-C4 65°; C9-C10-C11-C12 -75°; C10-C11-C12-O13 -62°; C11-C12-O13-H34 -180°; hydrogen bond N5-H···O2 2.27 Å,0.98
3,C1-O2-C3-C4 75°; C9-C10-C11-C12 -167°; C10-C11-C12-O13 -86°; C11-C12-O13-H34 63°; hydrogen bond O13-H···O2 1.83 Å,1.58
4,C1-O2-C3-C4 69°; C9-C10-C11-C12 -73°; C10-C11-C12-O13 -59°; C11-C12-O13-H34 -65°,2.14
5,C1-O2-C3-C4 64°; C9-C10-C11-C12 -156°; C10-C11-C12-O13 -176°; C11-C12-O13-H34 -180°,2.34